Reaction energies (computed, isolated molecules, 298.15 K, ±0.03 eV)

reaction: type | ΔH (eV)
O=[N+]([O-])COC(=S)Cc1ccc([N+](=O)[O-])cc1 + ClCl = O=[N+]([O-])COC(=S)Cc1ccc([N+](=O)[O-])cc1Cl + Cl: chlorination of the aromatic ring | -1.246
O=[N+]([O-])COC(=S)Cc1ccc([N+](=O)[O-])cc1 + ClCl = O=[N+]([O-])c1ccc(CC(=S)OC(Cl)[N+](=O)[O-])cc1 + Cl: chlorination of a saturated carbon | -1.003
O=[N+]([O-])COC(=S)Cc1ccc([N+](=O)[O-])cc1 + C = CC(=S)OC[N+](=O)[O-] + Cc1ccc([N+](=O)[O-])cc1: exchange of groups with methane | 0.034
O=[N+]([O-])COC(=S)Cc1ccc([N+](=O)[O-])cc1 + C = CCc1ccc([N+](=O)[O-])cc1 + O=[N+]([O-])COC=S: exchange of groups with methane | 0.354
O=[N+]([O-])c1ccc(COC(=S)CBr)cc1 + Cl = O=[N+]([O-])c1ccc(COC(=S)CCl)cc1 + Br: exchange of bromine for chlorine | 0.131
O=[N+]([O-])c1ccc(COC(=S)CBr)cc1 + O[N+](=O)[O-] = O=[N+]([O-])c1ccc(COC(=S)CBr)cc1[N+](=O)[O-] + O: nitration of the aromatic ring with nitric acid | -0.822
O=[N+]([O-])c1ccc(COC(=S)CBr)cc1 + C = COC(=S)CBr + Cc1ccc([N+](=O)[O-])cc1: exchange of groups with methane | 0.140
O=[N+]([O-])c1ccc(COC(=S)CBr)cc1 + 3 [H][H] = Nc1ccc(COC(=S)CBr)cc1 + 2 O: reduction of the nitro group with hydrogen | -4.770
OB(O)CC(=S)OCCl + ClCl = OB(O)CC(=S)OC(Cl)Cl + Cl: chlorination of a saturated carbon | -1.079
OB(O)CC(=S)OCCl + C = CCB(O)O + S=COCCl: exchange of groups with methane | 0.593
OB(O)CC(=S)OCCl + ClCl = OB(O)C(Cl)C(=S)OCCl + Cl: chlorination of a saturated carbon | -0.990
OB(O)CC(=S)OCCl + C = CB(O)O + CC(=S)OCCl: exchange of groups with methane | 0.195
OB(O)COC(=S)CBr + ClCl = OB(O)COC(=S)C(Cl)Br + Cl: chlorination of a saturated carbon | -1.015
OB(O)COC(=S)CBr + C = CCBr + OB(O)COC=S: exchange of groups with methane | 0.265
OB(O)COC(=S)CBr + C = CBr + CC(=S)OCB(O)O: exchange of groups with methane | 0.071
OB(O)COC(=S)CBr + N = NCC(=S)OCB(O)O + Br: exchange of bromine for amino | 0.123
OCC(=S)OCBr + C = CCO + S=COCBr: exchange of groups with methane | 0.406
OCC(=S)OCBr + ClCl = OC(Cl)C(=S)OCBr + Cl: chlorination of a saturated carbon | -1.314
OCC(=S)OCBr + ClCl = OCC(=S)OC(Cl)Br + Cl: chlorination of a saturated carbon | -1.054
OCC(=S)OCBr + C = CC(=S)OCBr + CO: exchange of groups with methane | 0.243
OCCCC(=S)OCB(O)O + C = CCCCO + OB(O)COC=S: exchange of groups with methane | 0.511
OCCCC(=S)OCB(O)O = O=CCCC(=S)OCB(O)O + [H][H]: loss of hydrogen from the alcohol | 0.867
OCCCC(=S)OCB(O)O + ClCl = OCC(Cl)CC(=S)OCB(O)O + Cl: chlorination of a saturated carbon | -1.255
OCCCC(=S)OCB(O)O + C = CCCC(=S)OCB(O)O + CO: exchange of groups with methane | 0.364